Calculated electron affinities of radicals (isolated molecules, 298.15 K, from a machine-learned potential, ±0.018 eV):

| radical | anion | electron affinity (eV) |
| --- | --- | --- |
| [C]#CCSCN | [C-]#CCSCN | 3.407 |
| [C]#CCSCOC | [C-]#CCSCOC | 3.341 |
| [C]#CCSCS | [C-]#CCSCS | 3.484 |
| C#CCSC[S] | C#CCSC[S-] | 2.494 |
| [C]#CCSCc1ccc(F)cc1 | [C-]#CCSCc1ccc(F)cc1 | 3.462 |